## Calculated electron affinities of radicals (isolated molecules, 298.15 K, machine-learned potential, ±1.9 kJ/mol)

radical	anion	electron affinity (kJ/mol)
O=C1OCC[C]1Br	O=C1OCC[C-]1Br	199
[CH2]C(=O)NCOCCF	[CH2-]C(=O)NCOCCF	182
CC(=O)[N]COCCF	CC(=O)[N-]COCCF	296
[CH2]C(=O)OC(C)OC	[CH2-]C(=O)OC(C)OC	190
C=CC([S])OC(C)=O	C=CC([S-])OC(C)=O	248
[CH2]C(=O)OC(S)C=C	C=CC(S)OC([CH2-])=O	208
[NH]C(=O)c1ccncn1	[NH-]C(=O)c1ccncn1	315
[CH2]C(=O)CC=NCS	[CH2-]C(=O)CC=NCS	215
CC(=O)[CH]C=NCS	CC(=O)[CH-]C=NCS	243
CC(=O)CC=NC[S]	CC(=O)CC=NC[S-]	242
CCOC(=O)[C](O)O	CCOC(=O)[C-](O)O	83
CCOC(=O)C([O])O	CCOC(=O)C([O-])O	266
C[CH]C(=O)CCC(=O)F	C[CH-]C(=O)CCC(=O)F	195
CCC(=O)[CH]CC(=O)F	CCC(=O)[CH-]CC(=O)F	214
CCC(=O)C[CH]C(=O)F	CCC(=O)C[CH-]C(=O)F	242
CC([O])=CC(F)F	CC([O-])=CC(F)F	248